Enthalpies of isomers, calculated (gas phase, 298.15 K)

C9H12O3 (±0.01 eV)

isomer,ΔH relative to the lowest isomer listed (eV)
C#CCCOC(=O)/C=C/COC,0.000
C#CCCOC(=O)/C=C\COC,0.027

C3H4F3P (±0.007 eV)

isomer,ΔH relative to the lowest isomer listed (eV)
FC(F)(F)/C=C/P,0.000
FC(F)(F)/C=C\P,0.077

C11H9FO2 (±0.03 eV)

isomer,ΔH relative to the lowest isomer listed (eV)
O=C(O)/C=C/C=C/c1ccc(F)cc1,0.000
O=C/C=C/C(=O)Cc1ccc(F)cc1,0.740
O=C(O)CC=C=Cc1ccc(F)cc1,0.758